Tautomers (calculated, gas phase, 298.15 K, ±0.018 eV)

| tautomer A | tautomer B | ΔH (A to B) (eV) | ΔG (A to B) (eV) |
| --- | --- | --- | --- |
| CC(=O)OC1C=COC=C1 | C=C(O)OC1C=COC=C1 | 1.148 | 1.179 |
| COC(=O)C1C=COC=C1 | COC(O)=C1C=COC=C1 | 0.780 | 0.772 |
| NC(=O)C1C=COC=C1 | N=C(O)C1C=COC=C1 | 0.546 | 0.560 |
| NC(=O)C1C=COC=C1 | NC(O)=C1C=COC=C1 | 0.673 | 0.688 |
| O=CC1C=COC=C1 | OC=C1C=COC=C1 | -0.039 | -0.024 |
| O=[N+]([O-])C1C=COC=C1 | [O-][N+](O)=c1ccocc1 | 0.048 | 0.061 |